Electron affinities of radicals, computed (isolated molecules, 298.15 K, ±0.6 kcal/mol)

radical,anion,electron affinity (kcal/mol)
[NH]NC1CCC2Nc3nnsc3C12Cl,[NH-]NC1CCC2Nc3nnsc3C12Cl,27.6
N[N]C1CCC2Nc3nnsc3C12Cl,N[N-]C1CCC2Nc3nnsc3C12Cl,23.0
NNC1CCC2[N]c3nnsc3C21Cl,NNC1CCC2[N-]c3nnsc3C21Cl,55.2